**Geometry and vibrations (calculated, isolated molecules, Å, at the energy minimum)**

COC(=O)C(F)(F)CO[C@@H]1C[C@H](F)[C@@H](O)[C@@H]1F, C9H12F4O4

Frequencies (harmonic, cm-1): 19, 21, 35, 50, 63, 93, 114, 146, 165, 199, 226, 244, 259, 276, 288, 312, 332, 350, 364, 379, 442, 480, 500, 510, 537, 558, 640, 659, 757, 786, 802, 840, 898, 955, 970, 1012, 1019, 1038, 1059, 1093, 1112, 1133, 1152, 1160, 1180, 1186, 1186, 1219, 1227, 1232, 1239, 1273, 1288, 1311, 1326, 1337, 1354, 1376, 1389, 1402, 1420, 1424, 1454, 1470, 1483, 1493, 1498, 1506, 1820, 3055, 3067, 3070, 3071, 3076, 3098, 3105, 3141, 3144, 3157, 3190, 3843
Zero-point energy: 5.961 eV
Entropy at 298.15 K (vibrations below 60 cm^-1 counted as 60): 558.2 J/(mol K)
Rotational constants (GHz): 0.744, 0.292, 0.239

29
C9H12F4O4
F -3.032 -0.619 2.407
C 1.456 -1.908 -0.322
C 1.624 -1.458 -1.762
C -1.485 -1.106 0.721
O -3.334 1.336 0.483
H -2.337 -1.336 0.084
C 2.087 -0.012 -1.628
O 2.561 -2.210 -2.500
H 2.430 -2.144 0.114
C 1.698 0.431 -0.209
H -0.859 4.045 0.881
O -1.415 2.160 1.328
H -1.144 -2.016 1.216
F -0.985 0.062 2.713
F 1.469 0.785 -2.579
F 0.670 -3.044 -0.229
H 0.641 -1.453 -2.239
H 2.590 0.568 0.400
H 2.175 -3.068 -2.691
H -2.627 3.815 0.995
C -1.690 3.393 0.643
H 3.158 0.054 -1.810
H 1.146 1.367 -0.227
C -2.330 1.221 1.129
H -1.751 3.214 -0.427
C 0.845 -0.696 0.366
O -0.492 -0.514 -0.084
H 0.880 -0.749 1.452
C -1.948 -0.117 1.775

COC(=O)C(F)(F)c1n[nH]nc1O[C@@H]1CCC[C@H]2CCCC[C@@H]21, C15H21F2N3O3

Frequencies (harmonic, cm-1): 10, 28, 30, 48, 54, 84, 107, 131, 142, 152, 159, 185, 201, 218, 247, 280, 286, 304, 319, 332, 334, 352, 367, 388, 413, 423, 444, 456, 481, 487, 530, 554, 594, 637, 663, 698, 760, 773, 782, 809, 828, 838, 848, 860, 878, 895, 902, 924, 955, 968, 991, 1004, 1006, 1034, 1062, 1072, 1074, 1075, 1080, 1117, 1131, 1138, 1149, 1163, 1172, 1185, 1188, 1196, 1216, 1221, 1231, 1265, 1270, 1274, 1298, 1312, 1331, 1333, 1339, 1355, 1360, 1372, 1375, 1378, 1382, 1387, 1391, 1398, 1402, 1411, 1413, 1480, 1481, 1484, 1489, 1490, 1494, 1494, 1498, 1502, 1504, 1509, 1582, 1597, 1814, 2982, 2996, 3002, 3012, 3015, 3020, 3030, 3033, 3038, 3060, 3061, 3067, 3068, 3071, 3073, 3082, 3086, 3099, 3153, 3189, 3690
Zero-point energy: 9.916 eV
Entropy at 298.15 K (vibrations below 60 cm^-1 counted as 60): 624.8 J/(mol K)
Rotational constants (GHz): 0.364, 0.217, 0.169

44
C15H21F2N3O3
N -2.271 2.966 -2.730
C -1.311 2.134 -2.345
H -0.626 -3.823 0.395
H -2.028 -1.772 0.666
O -0.719 1.028 -0.273
O -0.977 -0.635 -3.020
C -0.939 -1.700 0.622
H -1.025 1.735 2.992
H 1.224 2.316 1.009
C -1.111 0.779 1.101
H 1.065 -2.057 -2.185
H 2.526 -1.783 -3.179
H -2.199 0.688 1.120
F -0.538 1.886 -4.535
H 1.659 -3.852 1.411
H 2.768 -1.678 1.938
H -1.111 2.855 1.642
H 1.579 -2.750 0.048
H 1.394 -0.218 0.492
C -1.495 1.842 -0.982
C 1.452 -1.655 -3.118
N -2.561 2.495 -0.539
H -0.651 -3.273 2.061
H 1.171 2.835 2.684
C -0.651 1.928 1.983
C 1.218 -2.915 1.068
C -0.304 -3.017 1.055
H 1.387 -1.959 2.987
C -0.466 -0.541 1.495
H -0.684 -1.491 -0.420
C -0.234 1.638 -3.241
C 1.062 -0.433 1.516
H -0.793 -0.734 2.527
C 1.507 0.716 2.416
C -0.043 0.113 -3.113
H 1.223 0.480 3.448
H 0.953 -2.138 -3.953
F 0.930 2.279 -2.976
C 0.869 2.038 2.004
H -3.786 3.729 -1.617
C 1.678 -1.759 1.949
O 1.234 -0.237 -3.167
H 2.596 0.796 2.398
N -2.972 3.143 -1.632

COC(=O)C(F)(F)c1nc(C(C)C)n(/C=C/[C@@H]2CCCN2)n1, C14H20F2N4O2

Frequencies (harmonic, cm-1): 12, 23, 33, 43, 48, 56, 66, 80, 87, 118, 127, 151, 158, 170, 192, 207, 221, 225, 254, 276, 294, 322, 324, 340, 368, 378, 404, 414, 477, 483, 545, 573, 607, 621, 635, 672, 741, 760, 778, 787, 819, 834, 839, 886, 904, 915, 935, 941, 965, 971, 976, 984, 1005, 1019, 1055, 1092, 1104, 1110, 1125, 1138, 1146, 1164, 1168, 1185, 1196, 1202, 1220, 1228, 1238, 1255, 1259, 1297, 1318, 1320, 1331, 1340, 1343, 1349, 1371, 1378, 1396, 1407, 1425, 1430, 1445, 1475, 1482, 1492, 1493, 1497, 1498, 1506, 1509, 1510, 1512, 1530, 1547, 1564, 1730, 1829, 2928, 2965, 3037, 3040, 3050, 3066, 3068, 3079, 3100, 3112, 3116, 3123, 3130, 3132, 3139, 3152, 3188, 3193, 3217, 3535
Zero-point energy: 9.339 eV
Entropy at 298.15 K (vibrations below 60 cm^-1 counted as 60): 667.4 J/(mol K)
Rotational constants (GHz): 0.314, 0.165, 0.119

42
C14H20F2N4O2
H 2.651 0.612 2.293
H -1.641 -1.909 3.034
C 0.552 -0.581 0.488
H 4.405 0.647 2.080
H 4.366 1.159 -1.640
H -4.008 3.144 -3.092
C 3.462 1.050 1.712
C -0.234 3.621 -1.717
F 0.274 3.846 -2.950
H 0.057 -2.839 1.604
H -1.522 -0.590 0.196
C -3.409 2.245 -2.979
H -1.448 -4.303 3.058
O -2.542 3.812 -1.038
N -1.939 -2.411 2.208
C -2.247 -3.812 2.486
C 2.006 1.292 -0.277
F -0.039 4.743 -0.998
H -0.654 -4.027 -0.302
C -0.661 -1.120 0.581
H 3.318 -0.321 0.064
C -1.455 -3.499 0.211
O -2.022 2.589 -2.857
H -1.988 -5.454 1.075
C -2.333 -4.422 1.083
H -2.057 -2.994 -0.543
H 1.437 -1.070 0.867
C 4.465 1.367 -0.577
C 0.479 2.475 -1.070
H -3.174 -3.899 3.049
C -1.749 3.366 -1.816
H 5.409 0.954 -0.225
C -0.892 -2.459 1.192
C 3.314 0.761 0.216
H -3.361 -4.413 0.730
H -3.734 1.703 -2.095
N -0.182 1.428 -0.625
H 3.457 2.126 1.882
N 1.822 2.448 -0.886
H -3.476 1.623 -3.863
H 4.483 2.447 -0.449
N 0.810 0.666 -0.110

COC(=O)C(F)(F)c1scc(C)c1F, C8H7F3O2S

Frequencies (harmonic, cm-1): 26, 33, 57, 109, 120, 133, 148, 178, 203, 245, 258, 277, 309, 337, 354, 374, 462, 508, 530, 548, 575, 640, 681, 755, 778, 819, 878, 888, 980, 1017, 1035, 1066, 1123, 1152, 1186, 1195, 1215, 1225, 1304, 1341, 1423, 1452, 1481, 1490, 1498, 1507, 1508, 1532, 1634, 1825, 3048, 3070, 3114, 3139, 3154, 3190, 3244
Zero-point energy: 3.867 eV
Entropy at 298.15 K (vibrations below 60 cm^-1 counted as 60): 498.4 J/(mol K)
Rotational constants (GHz): 0.907, 0.486, 0.403

21
C8H7F3O2S
F 0.400 -3.025 0.771
C 0.830 0.566 0.559
C -0.649 -1.976 -1.032
H -0.381 1.411 3.534
H -2.369 -0.746 -2.548
F 1.681 -1.976 -0.651
H -1.598 -2.049 -3.472
C 0.571 1.533 1.564
O -0.397 -1.149 -2.039
C -1.445 -1.075 -3.017
H 0.484 3.431 0.579
C 0.495 -1.924 -0.002
H -1.104 -0.355 -3.750
S -0.324 -0.736 2.399
H 2.035 3.074 1.322
O -1.636 -2.640 -0.888
C 0.958 2.972 1.446
C 0.421 -0.703 0.853
H 0.658 3.521 2.335
F 1.433 0.906 -0.579
C -0.063 0.940 2.619

COC(=O)C(F)(F)n1nnc(OC(=O)c2nn[nH]n2)n1, C6H4F2N8O4

Frequencies (harmonic, cm-1): 14, 22, 29, 49, 55, 72, 88, 109, 141, 153, 175, 190, 220, 256, 319, 342, 348, 366, 410, 419, 491, 510, 554, 629, 636, 684, 708, 730, 742, 749, 790, 804, 830, 886, 974, 1009, 1031, 1050, 1059, 1101, 1124, 1176, 1185, 1187, 1224, 1228, 1237, 1243, 1278, 1281, 1354, 1370, 1409, 1432, 1475, 1484, 1499, 1505, 1530, 1570, 1845, 1852, 3076, 3164, 3200, 3649
Zero-point energy: 3.925 eV
Entropy at 298.15 K (vibrations below 60 cm^-1 counted as 60): 571.2 J/(mol K)
Rotational constants (GHz): 1.114, 0.133, 0.129

24
C6H4F2N8O4
C 2.947 -1.983 -2.261
O 2.542 -0.639 -0.345
N -0.451 0.607 -1.021
F -1.286 2.987 0.193
N 4.548 -2.841 -3.167
H -3.257 2.607 4.053
N -1.264 0.736 0.020
N -0.553 -1.224 0.263
N 2.472 -2.640 -3.345
H 5.486 -3.134 -3.386
N -1.348 -0.340 0.793
C -0.029 -0.624 -0.825
O -1.901 2.034 2.588
C 2.129 -1.214 -1.302
H -1.617 2.127 4.582
N 3.510 -3.185 -3.915
N 4.263 -2.094 -2.125
H -2.800 0.890 4.064
O 0.813 -1.254 -1.673
F -2.981 2.009 -0.714
C -2.072 1.911 0.251
C -2.773 1.803 1.624
C -2.441 1.904 3.916
O -3.938 1.560 1.732

COC(=O)[C@@](F)(/N=C/C1(C(=O)O)CSC1)N(CCN)C1(CN)CC1, C14H23FN4O4S

Frequencies (harmonic, cm-1): 26, 38, 39, 42, 55, 78, 82, 91, 102, 111, 117, 135, 143, 164, 183, 191, 209, 211, 222, 229, 246, 248, 286, 306, 318, 320, 344, 355, 370, 372, 413, 414, 430, 445, 474, 484, 520, 550, 576, 597, 624, 645, 663, 708, 727, 772, 775, 792, 796, 829, 851, 855, 886, 893, 896, 914, 918, 929, 951, 960, 977, 995, 1004, 1014, 1020, 1052, 1054, 1075, 1077, 1088, 1092, 1101, 1128, 1131, 1142, 1154, 1176, 1185, 1199, 1211, 1216, 1219, 1232, 1259, 1271, 1293, 1309, 1316, 1336, 1352, 1370, 1373, 1379, 1392, 1411, 1425, 1444, 1468, 1480, 1481, 1493, 1497, 1498, 1505, 1507, 1514, 1518, 1665, 1683, 1701, 1795, 1820, 2995, 3031, 3042, 3067, 3074, 3081, 3099, 3102, 3111, 3116, 3141, 3142, 3145, 3150, 3176, 3188, 3232, 3245, 3460, 3465, 3557, 3563, 3769
Zero-point energy: 10.474 eV
Entropy at 298.15 K (vibrations below 60 cm^-1 counted as 60): 707.9 J/(mol K)
Rotational constants (GHz): 0.305, 0.186, 0.147

47
C14H23FN4O4S
H 2.442 2.301 1.770
N 1.567 -0.072 -2.497
H -0.875 0.767 -0.829
C -0.288 -0.906 0.959
H -4.210 2.309 -1.112
H -2.517 -2.433 -1.675
H 1.570 -1.027 3.052
H 2.904 -1.692 -2.064
F -0.134 -2.147 1.570
H 0.886 -0.682 -2.938
C -2.783 -1.676 -2.404
C 3.152 -0.260 1.714
O -1.212 1.186 1.719
O -4.798 0.097 -1.309
H -2.618 0.722 -3.956
H 3.232 1.978 -0.426
H 3.983 0.430 1.759
H -3.801 -1.808 -2.758
H 3.157 -0.208 -1.154
H 2.143 -2.170 0.094
H -0.993 0.843 -3.221
H 0.729 -2.011 -0.915
N 0.945 -0.448 0.425
H -2.579 0.717 3.854
O -1.019 -0.487 3.200
N 2.258 2.222 -0.298
H 1.735 1.716 -1.007
C 2.390 -0.856 -1.576
C 1.545 -1.446 -0.465
H 3.412 -1.263 1.414
H 2.126 0.661 3.469
C -2.497 -0.238 -1.966
H 0.798 2.183 1.166
C -1.460 -0.151 -0.873
C 2.048 -0.118 2.724
H -0.958 1.252 4.332
O -3.412 1.862 -1.421
H 2.142 0.303 -3.240
C -1.597 0.386 4.181
C 1.828 0.315 1.293
C -0.877 0.066 2.004
S -1.604 -1.504 -3.804
C 1.811 1.813 1.024
C -1.892 0.237 -3.308
C -3.711 0.553 -1.529
H -1.668 -0.206 5.085
N -1.299 -1.111 -0.062